Conformers, computed (isolated molecules, atoms numbered as in the SMILES, hydrogens last, from a machine-learned potential, ±0.4 kJ/mol):

CC(C)(Br)CCl:

conformer	shape	energy above the lowest (kJ/mol)
1	C1-C2-C5-Cl6 64°	0.00
2	C1-C2-C5-Cl6 -54°	7.23

14
CC(C)(Br)CCl conformer 1, 0.00 kJ/mol
C 0.745 -1.255 -0.129
C -0.140 -0.039 -0.312
C 0.656 1.247 -0.396
Br -1.114 -0.255 -2.021
C -1.260 0.033 0.714
Cl -0.615 0.224 2.374
H 1.457 -1.331 -0.948
H 0.154 -2.168 -0.093
H 1.294 -1.156 0.807
H 0.002 2.102 -0.558
H 1.198 1.393 0.539
H 1.373 1.196 -1.212
H -1.901 0.888 0.526
H -1.850 -0.878 0.709

14
CC(C)(Br)CCl conformer 2, 7.23 kJ/mol
C 0.983 -1.015 -0.346
C -0.251 -0.218 0.025
C -0.689 0.696 -1.108
Br -1.722 -1.482 0.361
C -0.057 0.630 1.271
Cl 0.513 -0.273 2.692
H 0.805 -1.577 -1.260
H 1.261 -1.705 0.446
H 1.813 -0.326 -0.516
H -1.581 1.258 -0.840
H 0.115 1.398 -1.337
H -0.903 0.113 -2.001
H 0.699 1.385 1.060
H -0.986 1.116 1.552

C=C[C@H](C=O)/C=C/[SiH3]:

conformer	shape	energy above the lowest (kJ/mol)
1	C1-C2-C3-C4 -109°; C2-C3-C4-O5 -124°; C2-C3-C6-C7 -20°	0.00
2	C1-C2-C3-C4 -105°; C2-C3-C4-O5 -113°; C2-C3-C6-C7 -112°	1.14
3	C1-C2-C3-C4 26°; C2-C3-C4-O5 -116°; C2-C3-C6-C7 -113°	2.70
4	C1-C2-C3-C4 27°; C2-C3-C4-O5 -125°; C2-C3-C6-C7 8°	4.26
5	C1-C2-C3-C4 123°; C2-C3-C4-O5 -2°; C2-C3-C6-C7 99°	4.85

18
C=C[C@H](C=O)/C=C/[SiH3] conformer 1, 0.00 kJ/mol
C 0.595 2.634 -0.833
C 0.742 1.311 -0.830
C 0.933 0.486 0.410
C 2.369 -0.017 0.436
O 2.690 -1.175 0.516
C -0.052 -0.639 0.564
C -1.237 -0.710 -0.055
Si -2.406 -2.122 0.212
H 0.487 3.184 -1.757
H 0.573 3.199 0.089
H 0.751 0.765 -1.767
H 0.856 1.157 1.276
H 3.129 0.782 0.369
H 0.257 -1.429 1.239
H -1.509 0.097 -0.732
H -1.804 -3.057 1.181
H -2.675 -2.830 -1.056
H -3.699 -1.637 0.737

18
C=C[C@H](C=O)/C=C/[SiH3] conformer 2, 1.14 kJ/mol
C -2.337 0.539 1.767
C -1.109 0.822 1.338
C -0.087 -0.222 0.963
C 0.935 -0.269 2.089
O 2.085 0.072 1.985
C 0.549 0.070 -0.362
C 0.363 -0.665 -1.464
Si 1.151 -0.246 -3.089
H -2.681 -0.484 1.848
H -3.031 1.321 2.038
H -0.784 1.854 1.260
H -0.585 -1.195 0.942
H 0.528 -0.619 3.054
H 1.190 0.946 -0.391
H -0.281 -1.539 -1.386
H 1.973 -1.370 -3.578
H 0.121 0.038 -4.110
H 2.000 0.947 -2.905

18
C=C[C@H](C=O)/C=C/[SiH3] conformer 3, 2.70 kJ/mol
C -2.106 -1.280 -1.516
C -1.706 -0.135 -0.962
C -0.278 0.360 -0.958
C 0.465 -0.227 -2.139
O 1.397 -0.986 -2.054
C 0.392 0.050 0.350
C 0.788 0.972 1.235
Si 1.604 0.529 2.839
H -1.419 -1.938 -2.032
H -3.138 -1.593 -1.458
H -2.421 0.487 -0.438
H -0.294 1.445 -1.106
H 0.074 0.083 -3.124
H 0.536 -1.006 0.553
H 0.628 2.018 0.980
H 0.845 1.081 3.980
H 1.659 -0.941 2.950
H 2.972 1.081 2.901

18
C=C[C@H](C=O)/C=C/[SiH3] conformer 4, 4.26 kJ/mol
C 0.358 2.336 -1.065
C 0.143 1.818 0.143
C 0.862 0.619 0.697
C 2.234 0.472 0.065
O 2.631 -0.522 -0.488
C 0.083 -0.667 0.625
C -1.088 -0.840 0.002
Si -1.945 -2.483 -0.030
H -0.200 3.194 -1.410
H 1.086 1.915 -1.747
H -0.610 2.260 0.785
H 1.072 0.825 1.756
H 2.876 1.366 0.155
H 0.556 -1.507 1.124
H -1.526 0.014 -0.507
H -1.168 -3.436 0.786
H -2.056 -2.994 -1.411
H -3.311 -2.370 0.519

C=C[C@H](C=O)/C=C\[SiH3]:

conformer	shape	energy above the lowest (kJ/mol)
1	C1-C2-C3-C4 -108°; C2-C3-C4-O5 -114°; C2-C3-C6-C7 -90°	0.00
2	C1-C2-C3-C4 -107°; C2-C3-C4-O5 -115°; C2-C3-C6-C7 -101°	0.29
3	C1-C2-C3-C4 25°; C2-C3-C4-O5 -115°; C2-C3-C6-C7 -102°	2.74
4	C1-C2-C3-C4 25°; C2-C3-C4-O5 -115°; C2-C3-C6-C7 -105°	3.16
5	C1-C2-C3-C4 -18°; C2-C3-C4-O5 118°; C2-C3-C6-C7 39°	7.97

18
C=C[C@H](C=O)/C=C\[SiH3] conformer 1, 0.00 kJ/mol
C -1.975 -1.061 0.834
C -1.569 -0.225 -0.121
C -0.448 0.770 0.053
C -1.076 2.152 0.120
O -0.921 3.020 -0.701
C 0.563 0.658 -1.051
C 1.640 -0.140 -1.035
Si 2.186 -1.296 0.313
H -2.787 -1.752 0.663
H -1.497 -1.080 1.804
H -2.053 -0.229 -1.091
H 0.007 0.587 1.029
H -1.736 2.306 0.992
H 0.358 1.273 -1.920
H 2.259 -0.121 -1.927
H 3.627 -1.106 0.566
H 1.971 -2.697 -0.099
H 1.449 -1.060 1.571

18
C=C[C@H](C=O)/C=C\[SiH3] conformer 2, 0.29 kJ/mol
C 1.183 -2.194 0.248
C 0.746 -1.167 0.974
C 0.654 0.247 0.455
C 1.767 1.045 1.114
O 1.597 1.964 1.875
C -0.696 0.846 0.722
C -1.690 0.963 -0.169
Si -1.716 0.442 -1.951
H 1.242 -3.189 0.664
H 1.483 -2.065 -0.784
H 0.442 -1.316 2.004
H 0.876 0.225 -0.614
H 2.784 0.696 0.860
H -0.844 1.192 1.739
H -2.608 1.410 0.205
H -1.961 1.614 -2.814
H -2.812 -0.523 -2.166
H -0.447 -0.190 -2.362

18
C=C[C@H](C=O)/C=C\[SiH3] conformer 3, 2.74 kJ/mol
C 1.162 2.359 0.905
C 1.110 1.135 0.381
C -0.079 0.563 -0.360
C -0.905 1.690 -0.939
O -2.031 1.961 -0.603
C -0.878 -0.323 0.551
C -0.859 -1.663 0.568
Si 0.105 -2.823 -0.515
H 0.339 3.056 0.818
H 2.035 2.692 1.447
H 1.948 0.460 0.506
H 0.303 -0.010 -1.209
H -0.386 2.288 -1.709
H -1.493 0.217 1.263
H -1.485 -2.134 1.321
H 0.693 -2.128 -1.678
H -0.783 -3.896 -1.000
H 1.203 -3.445 0.253

18
C=C[C@H](C=O)/C=C\[SiH3] conformer 4, 3.16 kJ/mol
C 1.819 -0.291 -2.090
C 1.064 0.351 -1.199
C 0.567 -0.250 0.097
C 1.486 -1.375 0.522
O 1.164 -2.534 0.594
C -0.859 -0.698 -0.050
C -1.924 -0.060 0.453
Si -1.900 1.488 1.484
H 2.117 0.188 -3.011
H 2.153 -1.308 -1.933
H 0.733 1.362 -1.402
H 0.644 0.518 0.873
H 2.518 -1.058 0.755
H -0.986 -1.599 -0.639
H -2.894 -0.492 0.230
H -0.794 1.465 2.463
H -1.729 2.691 0.642
H -3.178 1.603 2.211

CSc1ccc2ccc(Cl)nc2c1:

conformer	shape	energy above the lowest (kJ/mol)
1	C1-S2-C3-C4 -180°	0.00
2	C1-S2-C3-C4 -2°	6.64

CO[C@H](Nc1nnn[nH]1)[C@]12CCC[C@H]1C[C@H]2C(=O)c1ccccc1:

conformer	shape	energy above the lowest (kJ/mol)
1	C1-O2-C3-N4 -70°; O2-C3-N4-C5 -67°; C3-N4-C5-N6 -137°; O2-C3-C10-C11 169°; C15-C16-C17-O18 8°	0.00
2	C1-O2-C3-N4 -68°; O2-C3-N4-C5 -58°; C3-N4-C5-N6 -148°; O2-C3-C10-C11 178°; C15-C16-C17-O18 5°; hydrogen bond N9-H···O2 2.27 Å	3.99
3	C1-O2-C3-N4 -71°; O2-C3-N4-C5 -51°; C3-N4-C5-N6 -151°; O2-C3-C10-C11 60°; C15-C16-C17-O18 15°; hydrogen bond N9-H···O2 2.22 Å	13.40
4	C1-O2-C3-N4 -64°; O2-C3-N4-C5 138°; C3-N4-C5-N6 151°; O2-C3-C10-C11 -177°; C15-C16-C17-O18 0°	13.48
5	C1-O2-C3-N4 58°; O2-C3-N4-C5 69°; C3-N4-C5-N6 153°; O2-C3-C10-C11 -162°; C15-C16-C17-O18 141°	16.41

CCN1CCCCC1=O:

conformer	shape	energy above the lowest (kJ/mol)
1	C1-C2-N3-C4 -92°	0.00
2	C1-C2-N3-C4 74°	10.92
3	C1-C2-N3-C4 -83°	11.90